# Computed molecules in contact (gas phase, best geometry found, against the relaxed molecules far apart, ±0.4 kJ/mol)

pair	interaction energy (kJ/mol)
COC[SiH3] with Clc1ccccc1	-19
N=C(O)CCO with CBr	-18
C=C[C@@H](N)C=O with N#Cc1ccccc1	-22
N[C@@H](O)Cl with CNC(C)=O	-55
CNC(C)=O with S=C=S	-14
FC(F)CC=S with Cl	-21
F[C@@H](Cl)C1CC1 with c1ccoc1	-16
[SiH4] with CC(C)C	-6